# Calculated enthalpies of isomers of C6H9BO5 (isolated molecules, 298.15 K, ±0.9 kJ/mol)

isomer: enthalpy above the lowest of these (kJ/mol)
CC(=O)OCC(=O)/C=C/B(O)O: 13.8
CC(=O)OCC(=O)/C=C\B(O)O: 0.0